Electron affinities of radicals, computed (gas phase, 298.15 K, machine-learned potential, ±2 kJ/mol)

radical: anion; electron affinity (kJ/mol)
CC([CH]S(C)(=O)=O)CC1CC1: CC([CH-]S(C)(=O)=O)CC1CC1; 196
[CH2]S(=O)(=O)CC(C)CC1CC1: [CH2-]S(=O)(=O)CC(C)CC1CC1; 221